# Bond strengths, calculated (isolated molecules, 298.15 K, ±2 kJ/mol)

## COC(=O)C1C=CC=C1

{"bond": "C-O", "radicals_formed": "[CH3] + [O]C(=O)C1C=CC=C1", "bond_dissociation_enthalpy_kj_per_mol": 365}
{"bond": "C-O", "radicals_formed": "C[O] + O=[C]C1C=CC=C1", "bond_dissociation_enthalpy_kj_per_mol": 417}
{"bond": "C-C", "radicals_formed": "CO[C]=O + [CH]1C=CC=C1", "bond_dissociation_enthalpy_kj_per_mol": 306}
{"bond": "C-H", "radicals_formed": "[CH2]OC(=O)C1C=CC=C1 + [H]", "bond_dissociation_enthalpy_kj_per_mol": 416}
{"bond": "C-H", "radicals_formed": "COC(=O)[C]1C=CC=C1 + [H]", "bond_dissociation_enthalpy_kj_per_mol": 320}
{"bond": "C-H", "radicals_formed": "COC(=O)C1[C]=CC=C1 + [H]", "bond_dissociation_enthalpy_kj_per_mol": 491}
{"bond": "C-H", "radicals_formed": "COC(=O)C1C=[C]C=C1 + [H]", "bond_dissociation_enthalpy_kj_per_mol": 484}

## COC1C=CC=C1

{"bond": "C-O", "radicals_formed": "[CH3] + [O]C1C=CC=C1", "bond_dissociation_enthalpy_kj_per_mol": 351}
{"bond": "C-O", "radicals_formed": "C[O] + [CH]1C=CC=C1", "bond_dissociation_enthalpy_kj_per_mol": 268}
{"bond": "C-H", "radicals_formed": "[CH2]OC1C=CC=C1 + [H]", "bond_dissociation_enthalpy_kj_per_mol": 403}
{"bond": "C-H", "radicals_formed": "CO[C]1C=CC=C1 + [H]", "bond_dissociation_enthalpy_kj_per_mol": 290}
{"bond": "C-H", "radicals_formed": "COC1[C]=CC=C1 + [H]", "bond_dissociation_enthalpy_kj_per_mol": 487}
{"bond": "C-H", "radicals_formed": "COC1C=[C]C=C1 + [H]", "bond_dissociation_enthalpy_kj_per_mol": 480}

## COCC1C=CC=C1

{"bond": "C-O", "radicals_formed": "[CH3] + [O]CC1C=CC=C1", "bond_dissociation_enthalpy_kj_per_mol": 350}
{"bond": "C-O", "radicals_formed": "C[O] + [CH2]C1C=CC=C1", "bond_dissociation_enthalpy_kj_per_mol": 362}
{"bond": "C-C", "radicals_formed": "[CH2]OC + [CH]1C=CC=C1", "bond_dissociation_enthalpy_kj_per_mol": 285}
{"bond": "C-H", "radicals_formed": "[CH2]OCC1C=CC=C1 + [H]", "bond_dissociation_enthalpy_kj_per_mol": 403}
{"bond": "C-H", "radicals_formed": "CO[CH]C1C=CC=C1 + [H]", "bond_dissociation_enthalpy_kj_per_mol": 399}
{"bond": "C-H", "radicals_formed": "COC[C]1C=CC=C1 + [H]", "bond_dissociation_enthalpy_kj_per_mol": 338}
{"bond": "C-H", "radicals_formed": "COCC1[C]=CC=C1 + [H]", "bond_dissociation_enthalpy_kj_per_mol": 489}
{"bond": "C-H", "radicals_formed": "COCC1C=[C]C=C1 + [H]", "bond_dissociation_enthalpy_kj_per_mol": 483}

## CS(=O)(=O)C1C=CC=C1

{"bond": "C-S", "radicals_formed": "[CH3] + O=[S](=O)C1C=CC=C1", "bond_dissociation_enthalpy_kj_per_mol": 305}
{"bond": "C-S", "radicals_formed": "C[S](=O)=O + [CH]1C=CC=C1", "bond_dissociation_enthalpy_kj_per_mol": 228}
{"bond": "C-H", "radicals_formed": "[CH2]S(=O)(=O)C1C=CC=C1 + [H]", "bond_dissociation_enthalpy_kj_per_mol": 437}
{"bond": "C-H", "radicals_formed": "CS(=O)(=O)[C]1C=CC=C1 + [H]", "bond_dissociation_enthalpy_kj_per_mol": 351}
{"bond": "C-H", "radicals_formed": "CS(=O)(=O)C1[C]=CC=C1 + [H]", "bond_dissociation_enthalpy_kj_per_mol": 495}
{"bond": "C-H", "radicals_formed": "CS(=O)(=O)C1C=[C]C=C1 + [H]", "bond_dissociation_enthalpy_kj_per_mol": 486}

## Cc1ccc(C2C=CC=C2)cc1

{"bond": "C-C", "radicals_formed": "[CH3] + [c]1ccc(C2C=CC=C2)cc1", "bond_dissociation_enthalpy_kj_per_mol": 432}
{"bond": "C-C", "radicals_formed": "Cc1cc[c]cc1 + [CH]1C=CC=C1", "bond_dissociation_enthalpy_kj_per_mol": 353}
{"bond": "C-H", "radicals_formed": "[CH2]c1ccc(C2C=CC=C2)cc1 + [H]", "bond_dissociation_enthalpy_kj_per_mol": 373}
{"bond": "C-H", "radicals_formed": "Cc1[c]cc(C2C=CC=C2)cc1 + [H]", "bond_dissociation_enthalpy_kj_per_mol": 470}
{"bond": "C-H", "radicals_formed": "Cc1c[c]c(C2C=CC=C2)cc1 + [H]", "bond_dissociation_enthalpy_kj_per_mol": 471}
{"bond": "C-H", "radicals_formed": "Cc1ccc([C]2C=CC=C2)cc1 + [H]", "bond_dissociation_enthalpy_kj_per_mol": 303}
{"bond": "C-H", "radicals_formed": "Cc1ccc(C2[C]=CC=C2)cc1 + [H]", "bond_dissociation_enthalpy_kj_per_mol": 487}
{"bond": "C-H", "radicals_formed": "Cc1ccc(C2C=[C]C=C2)cc1 + [H]", "bond_dissociation_enthalpy_kj_per_mol": 483}

## ClCC1C=CC=C1

{"bond": "C-Cl", "radicals_formed": "[Cl] + [CH2]C1C=CC=C1", "bond_dissociation_enthalpy_kj_per_mol": 357}
{"bond": "C-C", "radicals_formed": "[CH2]Cl + [CH]1C=CC=C1", "bond_dissociation_enthalpy_kj_per_mol": 293}
{"bond": "C-H", "radicals_formed": "Cl[CH]C1C=CC=C1 + [H]", "bond_dissociation_enthalpy_kj_per_mol": 410}
{"bond": "C-H", "radicals_formed": "ClC[C]1C=CC=C1 + [H]", "bond_dissociation_enthalpy_kj_per_mol": 337}
{"bond": "C-H", "radicals_formed": "ClCC1[C]=CC=C1 + [H]", "bond_dissociation_enthalpy_kj_per_mol": 487}
{"bond": "C-H", "radicals_formed": "ClCC1C=[C]C=C1 + [H]", "bond_dissociation_enthalpy_kj_per_mol": 483}

## Clc1ccc(C2C=CC=C2)cc1

{"bond": "C-Cl", "radicals_formed": "[Cl] + [c]1ccc(C2C=CC=C2)cc1", "bond_dissociation_enthalpy_kj_per_mol": 407}
{"bond": "C-C", "radicals_formed": "Clc1cc[c]cc1 + [CH]1C=CC=C1", "bond_dissociation_enthalpy_kj_per_mol": 355}
{"bond": "C-H", "radicals_formed": "Clc1[c]cc(C2C=CC=C2)cc1 + [H]", "bond_dissociation_enthalpy_kj_per_mol": 478}
{"bond": "C-H", "radicals_formed": "Clc1c[c]c(C2C=CC=C2)cc1 + [H]", "bond_dissociation_enthalpy_kj_per_mol": 472}
{"bond": "C-H", "radicals_formed": "Clc1ccc([C]2C=CC=C2)cc1 + [H]", "bond_dissociation_enthalpy_kj_per_mol": 305}
{"bond": "C-H", "radicals_formed": "Clc1ccc(C2[C]=CC=C2)cc1 + [H]", "bond_dissociation_enthalpy_kj_per_mol": 488}
{"bond": "C-H", "radicals_formed": "Clc1ccc(C2C=[C]C=C2)cc1 + [H]", "bond_dissociation_enthalpy_kj_per_mol": 483}

## FC(F)(F)C1C=CC=C1

{"bond": "C-F", "radicals_formed": "[F] + F[C](F)C1C=CC=C1", "bond_dissociation_enthalpy_kj_per_mol": 533}
{"bond": "C-C", "radicals_formed": "F[C](F)F + [CH]1C=CC=C1", "bond_dissociation_enthalpy_kj_per_mol": 339}
{"bond": "C-H", "radicals_formed": "FC(F)(F)[C]1C=CC=C1 + [H]", "bond_dissociation_enthalpy_kj_per_mol": 345}
{"bond": "C-H", "radicals_formed": "FC(F)(F)C1[C]=CC=C1 + [H]", "bond_dissociation_enthalpy_kj_per_mol": 492}
{"bond": "C-H", "radicals_formed": "FC(F)(F)C1C=[C]C=C1 + [H]", "bond_dissociation_enthalpy_kj_per_mol": 486}